## Calculated bond lengths and angles of CC(C)(C)[C@]12CC[C@@H](Cl)[C@H]1OC2 (gas phase, atoms numbered as in the SMILES, hydrogens last)

{"bond": "C1-C2", "length_angstrom": 1.531}
{"bond": "C2-C3", "length_angstrom": 1.531}
{"bond": "C2-C4", "length_angstrom": 1.529}
{"bond": "C2-C5", "length_angstrom": 1.536}
{"bond": "C5-C6", "length_angstrom": 1.540}
{"bond": "C6-C7", "length_angstrom": 1.533}
{"bond": "C7-C8", "length_angstrom": 1.520}
{"bond": "C8-Cl9", "length_angstrom": 1.777}
{"bond": "C8-C10", "length_angstrom": 1.516}
{"bond": "C10-O11", "length_angstrom": 1.436}
{"bond": "O11-C12", "length_angstrom": 1.444}
{"bond": "C10-C5", "length_angstrom": 1.554}
{"bond": "C12-C5", "length_angstrom": 1.541}

{"angle": "C1-C2-C3", "value_degrees": 107.6}
{"angle": "C1-C2-C4", "value_degrees": 108.7}
{"angle": "C1-C2-C5", "value_degrees": 111.4}
{"angle": "C3-C2-C4", "value_degrees": 109.7}
{"angle": "C3-C2-C5", "value_degrees": 110.0}
{"angle": "C4-C2-C5", "value_degrees": 109.3}
{"angle": "C2-C5-C6", "value_degrees": 115.9}
{"angle": "C2-C5-C10", "value_degrees": 118.6}
{"angle": "C2-C5-C12", "value_degrees": 118.0}
{"angle": "C6-C5-C10", "value_degrees": 105.1}
{"angle": "C6-C5-C12", "value_degrees": 110.6}
{"angle": "C10-C5-C12", "value_degrees": 84.0}
{"angle": "C5-C6-C7", "value_degrees": 104.9}
{"angle": "C6-C7-C8", "value_degrees": 101.9}